Electron affinities of radicals (calculated, gas phase, 298.15 K, ±2 kJ/mol)

radical	anion	electron affinity (kJ/mol)
[CH2]C(=O)OB(O)n1nnc(N)n1	[CH2-]C(=O)OB(O)n1nnc(N)n1	275
CC(=O)OB([O])n1nnc(N)n1	CC(=O)OB([O-])n1nnc(N)n1	418
CC(=O)OB(O)n1nnc([NH])n1	CC(=O)OB(O)n1nnc([NH-])n1	226